Calculated forces (±0.009 eV/Å), one bond to hydrogen stretched or pressed. Atoms in the order of the SMILES, hydrogens last

molecule	bond	relaxed length (Å)	length (Å)	force on H, away from its neighbour (eV/Å)	energy above the relaxed shape (eV)
C=C/C=C\[C@H](C=O)OC(C)=O	C3–H15	1.084	1.192	-2.741	0.165